Bond strengths of C#CCC(=O)ON=COC, computed (gas phase, 298.15 K, from a machine-learned potential, ±0.02 eV)

bond  radicals formed            bond dissociation enthalpy (eV)
C-H   [C]#CCC(=O)ON=COC + [H]    5.798
C-C   [C]#C + [CH2]C(=O)ON=COC   5.136
C-H   C#CCC(=O)ON=[C]OC + [H]    4.694
C-H   C#CCC(=O)ON=CO[CH2] + [H]  4.346
C-O   [CH]=NOC(=O)CC#C + C[O]    4.342
C-H   C#C[CH]C(=O)ON=COC + [H]   3.709
C-O   C#CC[C]=O + COC=N[O]       3.440
C-C   C#C[CH2] + COC=NO[C]=O     3.353
C-O   C#CCC(=O)ON=C[O] + [CH3]   2.942
N-O   C#CCC([O])=O + COC=[N]     2.307